# Computed conformers (gas phase, atoms numbered as in the SMILES, hydrogens last, from a machine-learned potential, ±0.004 eV)

## C=C[C@@H](N=C=O)S(C)(=O)=O

conformer  shape                                                relative energy (eV)
1          C1-C2-C3-N4 0°; C2-C3-N4-C5 -178°; C2-C3-S7-C8 -60°  0.000
2          C1-C2-C3-N4 -2°; C2-C3-N4-C5 64°; C2-C3-S7-C8 170°   0.039
3          C1-C2-C3-N4 131°; C2-C3-N4-C5 172°; C2-C3-S7-C8 70°  0.118
4          C1-C2-C3-N4 124°; C2-C3-N4-C5 63°; C2-C3-S7-C8 55°   0.127

## C=C[C@@H](N=C=O)[N+](=O)[O-]

conformer  shape                                                 relative energy (eV)
1          C1-C2-C3-N4 1°; C2-C3-N4-C5 86°; C2-C3-N7-O8 73°      0.000
2          C1-C2-C3-N4 129°; C2-C3-N4-C5 74°; C2-C3-N7-O8 88°    0.035
3          C1-C2-C3-N4 -122°; C2-C3-N4-C5 75°; C2-C3-N7-O8 -93°  0.067

## C=C[C@@H](N=C=O)c1ccc(N)cc1

conformer  shape                                                                       relative energy (eV)
1          C1-C2-C3-N4 -4°; C2-C3-N4-C5 116°; C2-C3-C7-C8 -53°; C9-C10-N11-H20 -157°   0.000
2          C1-C2-C3-N4 -136°; C2-C3-N4-C5 78°; C2-C3-C7-C8 111°; C9-C10-N11-H20 156°   0.042
3          C1-C2-C3-N4 121°; C2-C3-N4-C5 151°; C2-C3-C7-C8 -74°; C9-C10-N11-H20 -157°  0.061

## C=C[C@@H](N=C=O)c1ccc(OC)cc1

conformer  shape                                                                      relative energy (eV)
1          C1-C2-C3-N4 -4°; C2-C3-N4-C5 113°; C2-C3-C7-C8 128°; C9-C10-O11-C12 1°     0.000
2          C1-C2-C3-N4 -4°; C2-C3-N4-C5 106°; C2-C3-C7-C8 133°; C9-C10-O11-C12 179°   0.002
3          C1-C2-C3-N4 -136°; C2-C3-N4-C5 76°; C2-C3-C7-C8 111°; C9-C10-O11-C12 0°    0.040
4          C1-C2-C3-N4 -136°; C2-C3-N4-C5 79°; C2-C3-C7-C8 -69°; C9-C10-O11-C12 0°    0.043
5          C1-C2-C3-N4 119°; C2-C3-N4-C5 96°; C2-C3-C7-C8 114°; C9-C10-O11-C12 -180°  0.059